Reaction energies (computed, isolated molecules, 298.15 K, ±0.04 eV)

reaction	reaction enthalpy (eV)	ΔG (eV)
CC(=O)Oc1ccc(Cl)c2ccc(CO)cc12 + hydrogen chloride (Cl) → CC(=O)Oc1cccc2ccc(CO)cc12 + chlorine (ClCl)	1.229	1.207
O=C(CCl)Oc1cccc2ccc(CO)cc12 + hydrogen chloride (Cl) → CC(=O)Oc1cccc2ccc(CO)cc12 + chlorine (ClCl)	1.001	0.944
acetic acid (CC(=O)O) + OCc1ccc2cccc(O)c2c1 → CC(=O)Oc1cccc2ccc(CO)cc12 + water (O)	0.103	0.158
CC(=O)Oc1cccc2ccc(C)cc12 + methanol (CO) → CC(=O)Oc1cccc2ccc(CO)cc12 + methane (C)	-0.209	-0.114
O=C(CCl)Oc1cccc2ccc(F)cc12 + hydrogen chloride (Cl) → CC(=O)Oc1cccc2ccc(F)cc12 + chlorine (ClCl)	0.989	0.935
acetic acid (CC(=O)O) + Oc1cccc2ccc(F)cc12 → CC(=O)Oc1cccc2ccc(F)cc12 + water (O)	0.110	0.161
CC(=O)Oc1cc(Cl)cc2ccc(F)cc12 + hydrogen chloride (Cl) → CC(=O)Oc1cccc2ccc(F)cc12 + chlorine (ClCl)	1.246	1.225
ethane (CC) + O=COc1cccc2ccc(F)cc12 → CC(=O)Oc1cccc2ccc(F)cc12 + methane (C)	-0.450	-0.442
ethane (CC) + CN(C)c1ccc2cccc(OC=O)c2c1 → CC(=O)Oc1cccc2ccc(N(C)C)cc12 + methane (C)	-0.442	-0.432
CC(=O)Oc1c([N+](=O)[O-])ccc2ccc(N(C)C)cc12 + water (O) → CC(=O)Oc1cccc2ccc(N(C)C)cc12 + nitric acid (O[N+](=O)[O-])	1.189	1.113
CC(=O)Oc1cccc2ccc(N(C)CCl)cc12 + hydrogen chloride (Cl) → CC(=O)Oc1cccc2ccc(N(C)C)cc12 + chlorine (ClCl)	1.460	1.414
CN(C)c1ccc2cccc(OC(=O)CCl)c2c1 + hydrogen chloride (Cl) → CC(=O)Oc1cccc2ccc(N(C)C)cc12 + chlorine (ClCl)	1.021	0.974
CC(=O)Oc1cc(Cl)cc2ccc(S(C)(=O)=O)cc12 + hydrogen chloride (Cl) → CC(=O)Oc1cccc2ccc(S(C)(=O)=O)cc12 + chlorine (ClCl)	1.240	1.213
CC(=O)Oc1c(Cl)ccc2ccc(S(C)(=O)=O)cc12 + hydrogen chloride (Cl) → CC(=O)Oc1cccc2ccc(S(C)(=O)=O)cc12 + chlorine (ClCl)	1.210	1.181
CC(=O)Oc1cccc2ccc(S(=O)(=O)CCl)cc12 + hydrogen chloride (Cl) → CC(=O)Oc1cccc2ccc(S(C)(=O)=O)cc12 + chlorine (ClCl)	1.005	0.963
CS(=O)(=O)c1ccc2cccc(OC(=O)CCl)c2c1 + hydrogen chloride (Cl) → CC(=O)Oc1cccc2ccc(S(C)(=O)=O)cc12 + chlorine (ClCl)	0.972	0.927
CC(O)(C#N)c1ccc2cccc(Br)c2c1 → CC(=O)c1ccc2cccc(Br)c2c1 + hydrogen cyanide (C#N)	0.321	-0.181
CC(=NO)c1ccc2cccc(Br)c2c1 + water (O) → CC(=O)c1ccc2cccc(Br)c2c1 + hydroxylamine (NO)	0.452	0.384
CC(O)(O)c1ccc2cccc(Br)c2c1 → CC(=O)c1ccc2cccc(Br)c2c1 + water (O)	0.116	-0.399
CC(=O)c1ccc2c([N+](=O)[O-])ccc(Br)c2c1 + water (O) → CC(=O)c1ccc2cccc(Br)c2c1 + nitric acid (O[N+](=O)[O-])	1.080	1.019
CN=C(C)c1ccc2cccc(C#N)c2c1 + water (O) → CC(=O)c1ccc2cccc(C#N)c2c1 + methylamine (CN)	0.033	-0.022
CC(O)(O)c1ccc2cccc(C#N)c2c1 → CC(=O)c1ccc2cccc(C#N)c2c1 + water (O)	0.126	-0.390
CC(O)(C#N)c1ccc2cccc(C#N)c2c1 → CC(=O)c1ccc2cccc(C#N)c2c1 + hydrogen cyanide (C#N)	0.312	-0.188
CC(=O)c1cc2c(C#N)cccc2cc1[N+](=O)[O-] + water (O) → CC(=O)c1ccc2cccc(C#N)c2c1 + nitric acid (O[N+](=O)[O-])	0.967	0.909